**Computed conformers (gas phase, atoms numbered as in the SMILES, hydrogens last, from a machine-learned potential, ±0.004 eV)**

FCc1ccc(C(F)F)[nH]1

conformer: shape | energy above the lowest (eV)
- 1: F1-C2-C3-C4 115°; C5-C6-C7-F8 -126° | 0.000
- 2: F1-C2-C3-C4 11°; C5-C6-C7-F8 -123° | 0.112

FCc1ccc([C@@H]2CO2)[nH]1

- 1: F1-C2-C3-C4 112°; C5-C6-C7-C8 -124° | 0.000
- 2: F1-C2-C3-C4 -112°; C5-C6-C7-C8 -127° | 0.007
- 3: F1-C2-C3-C4 -110°; C5-C6-C7-C8 18° | 0.111
- 4: F1-C2-C3-C4 114°; C5-C6-C7-C8 40° | 0.112

FCc1ccc(OC(F)(F)F)[nH]1

- 1: F1-C2-C3-C4 -116°; C5-C6-O7-C8 -82°; C6-O7-C8-F9 64° | 0.000
- 2: F1-C2-C3-C4 180°; C5-C6-O7-C8 0°; C6-O7-C8-F9 180° | 0.119
- 3: F1-C2-C3-C4 -2°; C5-C6-O7-C8 0°; C6-O7-C8-F9 61° | 0.187
- 4: F1-C2-C3-C4 180°; C5-C6-O7-C8 179°; C6-O7-C8-F9 60° | 0.203

Fc1ccc(-c2ccc(-c3cccs3)[nH]2)cc1

- 1: C4-C5-C6-C7 -28°; C8-C9-C10-C11 173° | 0.000
- 2: C4-C5-C6-C7 0°; C8-C9-C10-C11 0° | 0.018